**Conformers, computed (gas phase, atoms numbered as in the SMILES, hydrogens last, machine-learned potential, ±0.4 kJ/mol)**

C=C[C@H]1C(=O)NC(=O)[C@H]1P(C)C

{"conformer": "1", "shape": "C1-C2-C3-C4 121°; C7-C9-P10-C11 -61°", "energy_above_the_lowest_kj_per_mol": 0.0}
{"conformer": "2", "shape": "C1-C2-C3-C4 -20°; C7-C9-P10-C11 -63°", "energy_above_the_lowest_kj_per_mol": 8.9}
{"conformer": "3", "shape": "C1-C2-C3-C4 4°; C7-C9-P10-C11 -170°", "energy_above_the_lowest_kj_per_mol": 8.9}
{"conformer": "4", "shape": "C1-C2-C3-C4 -86°; C7-C9-P10-C11 -78°", "energy_above_the_lowest_kj_per_mol": 11.8}

C=C[C@H]1C(=O)NC(=O)[C@@H]1P(C)C

{"conformer": "1", "shape": "C1-C2-C3-C4 119°; C7-C9-P10-C11 -41°", "energy_above_the_lowest_kj_per_mol": 0.0}
{"conformer": "2", "shape": "C1-C2-C3-C4 3°; C7-C9-P10-C11 59°", "energy_above_the_lowest_kj_per_mol": 0.9}
{"conformer": "3", "shape": "C1-C2-C3-C4 -135°; C7-C9-P10-C11 174°", "energy_above_the_lowest_kj_per_mol": 1.5}
{"conformer": "4", "shape": "C1-C2-C3-C4 115°; C7-C9-P10-C11 174°", "energy_above_the_lowest_kj_per_mol": 2.1}
{"conformer": "5", "shape": "C1-C2-C3-C4 -136°; C7-C9-P10-C11 -62°", "energy_above_the_lowest_kj_per_mol": 8.0}

C[Si](C)(C)/C(=C/N)C1CC1

{"conformer": "1", "shape": "C1-Si2-C5-C6 118°; C5-C6-N7-H21 19°; Si2-C5-C8-C9 55°", "energy_above_the_lowest_kj_per_mol": 0.0}
{"conformer": "2", "shape": "C1-Si2-C5-C6 126°; C5-C6-N7-H21 156°; Si2-C5-C8-C9 -131°", "energy_above_the_lowest_kj_per_mol": 1.0}
{"conformer": "3", "shape": "C1-Si2-C5-C6 -122°; C5-C6-N7-H21 -23°; Si2-C5-C8-C9 146°", "energy_above_the_lowest_kj_per_mol": 15.2}

C=C(C)C/N=C/B(O)O

{"conformer": "1", "shape": "C1-C2-C4-N5 -121°; C2-C4-N5-C6 121°; N5-C6-B7-O8 180°; C6-B7-O8-H18 -180°; C6-B7-O9-H19 0°; hydrogen bond O9-H···N5 2.28 Å", "energy_above_the_lowest_kj_per_mol": 0.0}
{"conformer": "2", "shape": "C1-C2-C4-N5 -122°; C2-C4-N5-C6 -121°; N5-C6-B7-O8 0°; C6-B7-O8-H18 0°; C6-B7-O9-H19 0°; hydrogen bond O8-H···N5 2.28 Å", "energy_above_the_lowest_kj_per_mol": 12.4}
{"conformer": "3", "shape": "C1-C2-C4-N5 124°; C2-C4-N5-C6 -122°; N5-C6-B7-O8 5°; C6-B7-O8-H18 -180°; C6-B7-O9-H19 1°", "energy_above_the_lowest_kj_per_mol": 25.0}

C=C(C)C/N=C\B(O)O

{"conformer": "1", "shape": "C1-C2-C4-N5 7°; C2-C4-N5-C6 -92°; N5-C6-B7-O8 45°; C6-B7-O8-H18 -1°; C6-B7-O9-H19 -178°", "energy_above_the_lowest_kj_per_mol": 0.0}
{"conformer": "2", "shape": "C1-C2-C4-N5 -133°; C2-C4-N5-C6 98°; N5-C6-B7-O8 140°; C6-B7-O8-H18 177°; C6-B7-O9-H19 2°", "energy_above_the_lowest_kj_per_mol": 1.4}
{"conformer": "3", "shape": "C1-C2-C4-N5 7°; C2-C4-N5-C6 -93°; N5-C6-B7-O8 49°; C6-B7-O8-H18 -2°; C6-B7-O9-H19 3°", "energy_above_the_lowest_kj_per_mol": 8.1}